Vibrations, computed (gas phase, harmonic):

**N#CC(O)(C#N)CCCl, C5H5ClN2O**

Vibrational wavenumbers, cm⁻¹: 43, 122, 130, 156, 185, 244, 276, 344, 424, 432, 511, 522, 570, 605, 683, 690, 899, 928, 1019, 1067, 1098, 1147, 1232, 1275, 1347, 1377, 1427, 1466, 1495, 2288, 2305, 3059, 3101, 3122, 3167, 3735
Zero-point energy: 254.1 kJ/mol
Entropy at 298.15 K (vibrations below 60 cm^-1 counted as 60): 400.0 J/(mol K)
Rotational constants (GHz): 2.259, 0.914, 0.811

**N#C[C@@](O)(C=O)Cc1ccc(C(F)(F)F)cc1, C11H8F3NO2**

Vibrational wavenumbers, cm⁻¹: 7, 30, 37, 69, 88, 114, 148, 171, 188, 243, 278, 310, 314, 362, 376, 408, 421, 436, 456, 503, 509, 563, 585, 598, 642, 648, 650, 755, 775, 826, 838, 859, 865, 897, 956, 977, 995, 1039, 1054, 1091, 1103, 1127, 1154, 1181, 1208, 1210, 1235, 1281, 1338, 1345, 1356, 1359, 1377, 1429, 1451, 1482, 1561, 1630, 1670, 1787, 2282, 3006, 3060, 3115, 3175, 3202, 3213, 3216, 3692
Zero-point energy: 456.5 kJ/mol
Entropy at 298.15 K (vibrations below 60 cm^-1 counted as 60): 523.8 J/(mol K)
Rotational constants (GHz): 1.292, 0.202, 0.201

**N#C[C@@](O)(C=O)Cc1ccc(Cl)cc1, C10H8ClNO2**

Vibrational wavenumbers, cm⁻¹: 32, 43, 70, 95, 126, 170, 185, 232, 291, 321, 331, 352, 386, 417, 433, 465, 503, 515, 564, 638, 644, 683, 738, 823, 829, 845, 854, 896, 955, 965, 986, 1037, 1054, 1101, 1121, 1122, 1153, 1200, 1234, 1277, 1316, 1340, 1350, 1376, 1429, 1441, 1482, 1533, 1621, 1648, 1786, 2281, 3005, 3059, 3113, 3172, 3200, 3214, 3216, 3693
Zero-point energy: 418.5 kJ/mol
Entropy at 298.15 K (vibrations below 60 cm^-1 counted as 60): 476.9 J/(mol K)
Rotational constants (GHz): 1.666, 0.282, 0.278

**N#C[C@@](O)(CB(O)O)OC(F)(F)F, C4H5BF3NO4**

Vibrational wavenumbers, cm⁻¹: 34, 36, 63, 95, 123, 135, 200, 232, 312, 324, 361, 390, 414, 455, 495, 520, 533, 551, 572, 594, 608, 637, 648, 737, 794, 812, 856, 942, 1003, 1034, 1040, 1076, 1186, 1225, 1233, 1271, 1290, 1300, 1384, 1442, 1453, 1488, 2303, 3056, 3111, 3706, 3855, 3899
Zero-point energy: 298.0 kJ/mol
Entropy at 298.15 K (vibrations below 60 cm^-1 counted as 60): 470.3 J/(mol K)
Rotational constants (GHz): 1.139, 0.572, 0.484